Calculated reaction thermochemistry (gas phase, 298.15 K, ±0.03 eV)

| reaction | type | heat of reaction (eV) | Gibbs energy of reaction (eV) |
| --- | --- | --- | --- |
| NC(=O)c1ccc(C(=O)O)cc1 + CN (methylamine) -> CNC(=O)c1ccc(C(N)=O)cc1 + O (water) | condensation of the acid with methylamine | -0.262 | -0.237 |
| CC(C)(C1NCCC1C(N)=O)C(F)(F)F + C (methane) -> CC(C)C(F)(F)F + CC1NCCC1C(N)=O | exchange of groups with methane | 0.087 | -0.068 |
| CCCC#CCCO -> CCCC#CCC=O + [H][H] (hydrogen) | loss of hydrogen from the alcohol | 0.834 | 0.433 |
| C=CCC(=O)C=CCOC(C)=O + ClCl (chlorine) -> C=CCC(=O)C=CCOC(=O)CCl + Cl (hydrogen chloride) | chlorination of a saturated carbon | -0.982 | -0.924 |
| CCCC(N)Cc1ccccc1 + ClCl (chlorine) -> CCCC(N)Cc1cccc(Cl)c1 + Cl (hydrogen chloride) | chlorination of the aromatic ring | -1.288 | -1.260 |
| CN(C)c1ccncc1C(C)(C)C + ClCl (chlorine) -> CN(CCl)c1ccncc1C(C)(C)C + Cl (hydrogen chloride) | chlorination of a saturated carbon | -1.427 | -1.400 |
| CC(C)N1C(C)CCSC1(F)C(=O)CN + ClCl (chlorine) -> CC(CCl)N1C(C)CCSC1(F)C(=O)CN + Cl (hydrogen chloride) | chlorination of a saturated carbon | -1.185 | -1.149 |
| CC(CCC#N)[N+](=O)[O-] + ClCl (chlorine) -> CC(C(Cl)CC#N)[N+](=O)[O-] + Cl (hydrogen chloride) | chlorination of a saturated carbon | -1.125 | -1.081 |
| CC(C)c1cccc(C(=O)O)c1 + C (methane) -> Cc1cccc(C(C)C)c1 + O=CO (formic acid) | exchange of groups with methane | 0.452 | 0.333 |
| C=CCC=CC=NBr + Br (hydrogen bromide) -> BrCCCC=CC=NBr | addition of hydrogen bromide to the C=C bond | -0.735 | -0.257 |
| Oc1ccc2cccc(C(F)(F)F)c2c1 + O[N+](=O)[O-] (nitric acid) -> O=[N+]([O-])c1ccc(C(F)(F)F)c2cc(O)ccc12 + O (water) | nitration of the aromatic ring with nitric acid | -1.087 | -1.026 |
| CCCC(C)(C)O -> CCC=C(C)C + O (water) | loss of water | 0.503 | -0.016 |